**Enthalpies of isomers, calculated (gas phase, 298.15 K, from a machine-learned potential, ±0.014 eV)**

C16H24N4O2:

| isomer | relative enthalpy (eV) |
| --- | --- |
| C#Cc1onnc1N(CC)CCN/C=C\[C@@H]1CCCOCC1 | 0.005 |
| C#Cc1onnc1N(CC)CCN/C=C/[C@@H]1CCCOCC1 | 0.000 |

C16H25BrN2O2:

| isomer | relative enthalpy (eV) |
| --- | --- |
| C=C[C@@]1(Br)C[C@@H](/C=N\O)CC[C@H](/C=N\[C@H]2CCCCO2)C1 | 0.224 |
| C=C[C@@]1(Br)C[C@@H](/C=N\O)CC[C@H](/C=N/[C@@H]2CCCCO2)C1 | 0.102 |
| C=C[C@@]1(Br)C[C@@H](/C=N\O)CC[C@@H](/C=N/[C@H]2CCCCO2)C1 | 0.092 |
| C=C[C@@]1(Br)C[C@H](/C=N/O)CC[C@H](/C=N/[C@@H]2CCCCO2)C1 | 0.000 |

C9H16O2:

| isomer | relative enthalpy (eV) |
| --- | --- |
| COC(=O)[C@H]1CC[C@@H](C)CC1 | 0.023 |
| COC(=O)[C@H]1CC[C@H](C)CC1 | 0.000 |

C10H17BFN5O6S:

| isomer | relative enthalpy (eV) |
| --- | --- |
| COB(O/C(=C/c1nnns1)CO)N(N)[C@@H]1O[C@](F)(OC)C[C@H]1O | 0.073 |
| COB(O/C(=C\c1nnns1)CO)N(N)[C@@H]1O[C@](F)(OC)C[C@@H]1O | 0.021 |
| COB(O/C(=C/c1nnns1)CO)N(N)[C@@H]1O[C@](F)(OC)C[C@@H]1O | 0.000 |